## Computed conformers (gas phase, atoms numbered as in the SMILES, hydrogens last, machine-learned potential, ±0.1 kcal/mol)

### C=CCC(=O)Nc1cccc(C=C)c1

conformer: shape, energy above the lowest (kcal/mol)
- 1: C1-C2-C3-C4 111°; C2-C3-C4-O5 148°; C3-C4-N6-C7 -178°; C4-N6-C7-C8 179°; C10-C11-C12-C13 -176°, 0.00
- 2: C1-C2-C3-C4 110°; C2-C3-C4-O5 148°; C3-C4-N6-C7 -177°; C4-N6-C7-C8 179°; C10-C11-C12-C13 7°, 0.28
- 3: C1-C2-C3-C4 -112°; C2-C3-C4-O5 -147°; C3-C4-N6-C7 177°; C4-N6-C7-C8 2°; C10-C11-C12-C13 3°, 0.31
- 4: C1-C2-C3-C4 -110°; C2-C3-C4-O5 -148°; C3-C4-N6-C7 176°; C4-N6-C7-C8 2°; C10-C11-C12-C13 -172°, 0.33

### C=CCC(=O)Nc1cccc(F)c1

- 1: C1-C2-C3-C4 109°; C2-C3-C4-O5 148°; C3-C4-N6-C7 -176°; C4-N6-C7-C8 177°, 0.00
- 2: C1-C2-C3-C4 129°; C2-C3-C4-O5 50°; C3-C4-N6-C7 -178°; C4-N6-C7-C8 175°, 1.35
- 3: C1-C2-C3-C4 124°; C2-C3-C4-O5 74°; C3-C4-N6-C7 177°; C4-N6-C7-C8 2°, 1.52
- 4: C1-C2-C3-C4 123°; C2-C3-C4-O5 68°; C3-C4-N6-C7 177°; C4-N6-C7-C8 2°, 1.53
- 5: C1-C2-C3-C4 6°; C2-C3-C4-O5 -105°; C3-C4-N6-C7 -175°; C4-N6-C7-C8 174°, 1.79

### C=CCC(=O)Nc1cccc(O)c1

- 1: C1-C2-C3-C4 109°; C2-C3-C4-O5 149°; C3-C4-N6-C7 -176°; C4-N6-C7-C8 178°; C10-C11-O12-H23 180°, 0.00
- 2: C1-C2-C3-C4 111°; C2-C3-C4-O5 147°; C3-C4-N6-C7 -177°; C4-N6-C7-C8 -4°; C10-C11-O12-H23 -1°, 0.90
- 3: C1-C2-C3-C4 110°; C2-C3-C4-O5 148°; C3-C4-N6-C7 -176°; C4-N6-C7-C8 178°; C10-C11-O12-H23 0°, 1.01
- 4: C1-C2-C3-C4 125°; C2-C3-C4-O5 63°; C3-C4-N6-C7 179°; C4-N6-C7-C8 180°; C10-C11-O12-H23 -180°, 1.22
- 5: C1-C2-C3-C4 -4°; C2-C3-C4-O5 103°; C3-C4-N6-C7 176°; C4-N6-C7-C8 -175°; C10-C11-O12-H23 179°, 1.78

### C=CCC(=O)Nc1cccc(OC(C)=O)c1

- 1: C1-C2-C3-C4 -111°; C2-C3-C4-O5 -148°; C3-C4-N6-C7 177°; C4-N6-C7-C8 180°; C10-C11-O12-C13 63°, 0.00
- 2: C1-C2-C3-C4 112°; C2-C3-C4-O5 148°; C3-C4-N6-C7 -178°; C4-N6-C7-C8 179°; C10-C11-O12-C13 66°, 0.00
- 3: C1-C2-C3-C4 -110°; C2-C3-C4-O5 -147°; C3-C4-N6-C7 177°; C4-N6-C7-C8 -1°; C10-C11-O12-C13 -127°, 0.12
- 4: C1-C2-C3-C4 -111°; C2-C3-C4-O5 -149°; C3-C4-N6-C7 177°; C4-N6-C7-C8 4°; C10-C11-O12-C13 61°, 0.42

### C=CCC(=O)Nc1cccc(OC)c1

- 1: C1-C2-C3-C4 -112°; C2-C3-C4-O5 -149°; C3-C4-N6-C7 178°; C4-N6-C7-C8 179°; C10-C11-O12-C13 180°, 0.00
- 2: C1-C2-C3-C4 111°; C2-C3-C4-O5 149°; C3-C4-N6-C7 -177°; C4-N6-C7-C8 0°; C10-C11-O12-C13 1°, 0.92
- 3: C1-C2-C3-C4 124°; C2-C3-C4-O5 69°; C3-C4-N6-C7 177°; C4-N6-C7-C8 180°; C10-C11-O12-C13 180°, 1.20
- 4: C1-C2-C3-C4 126°; C2-C3-C4-O5 59°; C3-C4-N6-C7 179°; C4-N6-C7-C8 -177°; C10-C11-O12-C13 180°, 1.22
- 5: C1-C2-C3-C4 4°; C2-C3-C4-O5 -103°; C3-C4-N6-C7 -175°; C4-N6-C7-C8 175°; C10-C11-O12-C13 -180°, 1.77

### C=CCC(=O)Nc1cccc(S)c1

- 1: C1-C2-C3-C4 110°; C2-C3-C4-O5 148°; C3-C4-N6-C7 -178°; C4-N6-C7-C8 -180°; C10-C11-S12-H23 178°, 0.00
- 2: C1-C2-C3-C4 111°; C2-C3-C4-O5 147°; C3-C4-N6-C7 -177°; C4-N6-C7-C8 0°; C10-C11-S12-H23 -4°, 0.46
- 3: C1-C2-C3-C4 -125°; C2-C3-C4-O5 -64°; C3-C4-N6-C7 -178°; C4-N6-C7-C8 177°; C10-C11-S12-H23 -178°, 1.26
- 4: C1-C2-C3-C4 -130°; C2-C3-C4-O5 -45°; C3-C4-N6-C7 177°; C4-N6-C7-C8 -175°; C10-C11-S12-H23 179°, 1.37
- 5: C1-C2-C3-C4 -4°; C2-C3-C4-O5 103°; C3-C4-N6-C7 175°; C4-N6-C7-C8 -174°; C10-C11-S12-H23 178°, 1.79